Bonds broken and formed (calculated, isolated molecules, 298.15 K, bond dissociation enthalpies in kcal/mol, machine-learned potential, ±0.5 kcal/mol)

COc1cnoc1 + CCl → C + COc1cnoc1Cl: ΔH 0.0 kcal/mol
  broken: H-C in COc1cnoc1 119.6, C-Cl in CCl 83.6
  formed: H-C in C 104.7, C-Cl in COc1cnoc1Cl 98.5